Reaction enthalpies from bond strengths, computed (isolated molecules, 298.15 K, bond dissociation enthalpies in kcal/mol, from a machine-learned potential, ±0.6 kcal/mol):

CSC1CC(C(C)=O)C(=O)O1 + ClCl (chlorine) -> Cl (hydrogen chloride) + CSC1CC(Cl)(C(C)=O)C(=O)O1; broken H-C in CSC1CC(C(C)=O)C(=O)O1 89.6, Cl-Cl in ClCl (chlorine) 57.8; formed H-Cl in Cl (hydrogen chloride) 103.0, C-Cl in CSC1CC(Cl)(C(C)=O)C(=O)O1 69.2; ΔH 147.4 - 172.2 = -24.8 kcal/mol

CSC1CC(C(N)=O)C(=O)O1 + Cl (hydrogen chloride) -> NC(=O)C1CC(Cl)OC1=O + CS (methanethiol); broken C-S in CSC1CC(C(N)=O)C(=O)O1 73.0, Cl-H in Cl (hydrogen chloride) 103.0; formed C-Cl in NC(=O)C1CC(Cl)OC1=O 83.4, S-H in CS (methanethiol) 86.1; ΔH 176.0 - 169.5 = 6.5 kcal/mol